Enthalpies of homolysis (computed, isolated molecules, 298.15 K, from a machine-learned potential, ±1.9 kJ/mol)

**C=C(C)CS(N)(=O)=O**

| bond | radicals formed | enthalpy of homolysis (kJ/mol) |
| --- | --- | --- |
| C-S | [CH2]C(=C)C + N[S](=O)=O | 260.0 |
| N-S | C=C(C)C[S](=O)=O + [NH2] (amino radical) | 324.8 |
| C-H | [CH2]C(=C)CS(N)(=O)=O + [H] (hydrogen atom) | 372.4 |
| C-H | C=C(C)[CH]S(N)(=O)=O + [H] (hydrogen atom) | 378.9 |
| C-C | C=[C]C + [CH2]S(N)(=O)=O | 424.4 |
| C-C | C=[C]CS(N)(=O)=O + [CH3] (methyl radical) | 425.1 |
| N-H | C=C(C)CS([NH])(=O)=O + [H] (hydrogen atom) | 444.9 |
| C-H | [CH]=C(C)CS(N)(=O)=O + [H] (hydrogen atom) | 470.1 |

**O=Cc1cocc1S**

| bond | radicals formed | enthalpy of homolysis (kJ/mol) |
| --- | --- | --- |
| S-H | O=Cc1cocc1[S] + [H] (hydrogen atom) | 335.9 |
| C-H | O=[C]c1cocc1S + [H] (hydrogen atom) | 380.6 |
| C-S | O=Cc1[c]coc1 + [SH] (sulfanyl radical) | 401.9 |
| C-C | [CH]=O (formyl radical) + Sc1[c]coc1 | 448.7 |
| C-H | O=Cc1[c]occ1S + [H] (hydrogen atom) | 500.2 |
| C-H | O=Cc1co[c]c1S + [H] (hydrogen atom) | 508.3 |